Conformers, computed (gas phase, atoms numbered as in the SMILES, hydrogens last, from a machine-learned potential, ±0.4 kJ/mol)

O=C(O)CCC(=S)OCC1CC1:

conformer	shape	relative energy (kJ/mol)
1	O1-C2-O3-H13 1°; O1-C2-C4-C5 6°; C2-C4-C5-C6 60°; C4-C5-C6-S7 -158°; C5-C6-O8-C9 -177°	0.0
2	O1-C2-O3-H13 0°; O1-C2-C4-C5 3°; C2-C4-C5-C6 -178°; C4-C5-C6-S7 -100°; C5-C6-O8-C9 -178°	0.9
3	O1-C2-O3-H13 0°; O1-C2-C4-C5 2°; C2-C4-C5-C6 -176°; C4-C5-C6-S7 -101°; C5-C6-O8-C9 -178°	1.2
4	O1-C2-O3-H13 -1°; O1-C2-C4-C5 -13°; C2-C4-C5-C6 -60°; C4-C5-C6-S7 158°; C5-C6-O8-C9 176°	1.5
5	O1-C2-O3-H13 0°; O1-C2-C4-C5 3°; C2-C4-C5-C6 -178°; C4-C5-C6-S7 -106°; C5-C6-O8-C9 -179°	2.8

O=C(O)CCC(=S)OCCCO:

conformer	shape	relative energy (kJ/mol)
1	O1-C2-O3-H13 9°; O1-C2-C4-C5 -72°; C2-C4-C5-C6 -58°; C4-C5-C6-S7 -79°; C5-C6-O8-C9 -170°; hydrogen bond O3-H···O12 1.85 Å	0.0
2	O1-C2-O3-H13 1°; O1-C2-C4-C5 33°; C2-C4-C5-C6 76°; C4-C5-C6-S7 145°; C5-C6-O8-C9 -177°	8.3
3	O1-C2-O3-H13 2°; O1-C2-C4-C5 -84°; C2-C4-C5-C6 -69°; C4-C5-C6-S7 116°; C5-C6-O8-C9 177°	12.7
4	O1-C2-O3-H13 1°; O1-C2-C4-C5 -108°; C2-C4-C5-C6 64°; C4-C5-C6-S7 85°; C5-C6-O8-C9 176°	13.6
5	O1-C2-O3-H13 0°; O1-C2-C4-C5 -2°; C2-C4-C5-C6 177°; C4-C5-C6-S7 102°; C5-C6-O8-C9 178°	14.8

O=C(O)CCC(=S)OCCc1ccccc1:

conformer	shape	relative energy (kJ/mol)
1	O1-C2-O3-H17 6°; O1-C2-C4-C5 -36°; C2-C4-C5-C6 -62°; C4-C5-C6-S7 170°; C5-C6-O8-C9 -179°	0.0
2	O1-C2-O3-H17 -7°; O1-C2-C4-C5 134°; C2-C4-C5-C6 -60°; C4-C5-C6-S7 -64°; C5-C6-O8-C9 -179°	4.8
3	O1-C2-O3-H17 0°; O1-C2-C4-C5 2°; C2-C4-C5-C6 -177°; C4-C5-C6-S7 -108°; C5-C6-O8-C9 -179°	8.0
4	O1-C2-O3-H17 0°; O1-C2-C4-C5 130°; C2-C4-C5-C6 -177°; C4-C5-C6-S7 -93°; C5-C6-O8-C9 -176°	12.5

O=C(O)CCC(=S)OCO:

conformer	shape	relative energy (kJ/mol)
1	O1-C2-O3-H11 0°; O1-C2-C4-C5 0°; C2-C4-C5-C6 60°; C4-C5-C6-S7 -154°; C5-C6-O8-C9 -177°	0.0
2	O1-C2-O3-H11 0°; O1-C2-C4-C5 2°; C2-C4-C5-C6 -177°; C4-C5-C6-S7 -104°; C5-C6-O8-C9 -176°	1.4
3	O1-C2-O3-H11 -1°; O1-C2-C4-C5 -27°; C2-C4-C5-C6 -77°; C4-C5-C6-S7 -157°; C5-C6-O8-C9 176°	2.1
4	O1-C2-O3-H11 2°; O1-C2-C4-C5 -101°; C2-C4-C5-C6 59°; C4-C5-C6-S7 -117°; C5-C6-O8-C9 -173°	4.1
5	O1-C2-O3-H11 0°; O1-C2-C4-C5 -128°; C2-C4-C5-C6 180°; C4-C5-C6-S7 -105°; C5-C6-O8-C9 180°	5.8

O=C(O)CCC(=S)OCc1ccco1:

conformer	shape	relative energy (kJ/mol)
1	O1-C2-O3-H15 0°; O1-C2-C4-C5 2°; C2-C4-C5-C6 -179°; C4-C5-C6-S7 -108°; C5-C6-O8-C9 -178°	0.0
2	O1-C2-O3-H15 -4°; O1-C2-C4-C5 110°; C2-C4-C5-C6 -59°; C4-C5-C6-S7 -98°; C5-C6-O8-C9 -168°	0.2
3	O1-C2-O3-H15 0°; O1-C2-C4-C5 2°; C2-C4-C5-C6 -180°; C4-C5-C6-S7 -101°; C5-C6-O8-C9 -179°	0.5
4	O1-C2-O3-H15 2°; O1-C2-C4-C5 -53°; C2-C4-C5-C6 -71°; C4-C5-C6-S7 -118°; C5-C6-O8-C9 -177°	3.1
5	O1-C2-O3-H15 3°; O1-C2-C4-C5 -116°; C2-C4-C5-C6 62°; C4-C5-C6-S7 97°; C5-C6-O8-C9 174°	3.4

O=C(O)CCOC(=S)CC1CC1:

conformer	shape	relative energy (kJ/mol)
1	O1-C2-O3-H13 -1°; O1-C2-C4-C5 -22°; C2-C4-C5-O6 -65°; C4-C5-O6-C7 -82°; C5-O6-C7-S8 -6°	0.0
2	O1-C2-O3-H13 -1°; O1-C2-C4-C5 -19°; C2-C4-C5-O6 -68°; C4-C5-O6-C7 176°; C5-O6-C7-S8 4°	0.5
3	O1-C2-O3-H13 -1°; O1-C2-C4-C5 -22°; C2-C4-C5-O6 -68°; C4-C5-O6-C7 -86°; C5-O6-C7-S8 1°	3.0
4	O1-C2-O3-H13 1°; O1-C2-C4-C5 24°; C2-C4-C5-O6 68°; C4-C5-O6-C7 85°; C5-O6-C7-S8 0°	3.7
5	O1-C2-O3-H13 0°; O1-C2-C4-C5 2°; C2-C4-C5-O6 180°; C4-C5-O6-C7 -178°; C5-O6-C7-S8 1°	3.9